# Conformers of C=C/C=C\[C@H](O)C(=C)C (calculated, gas phase, atoms numbered as in the SMILES, hydrogens last, from a machine-learned potential, ±0.1 kcal/mol)

conformer	shape	ΔE (kcal/mol)
1	C1-C2-C3-C4 -179°; C3-C4-C5-O6 -128°; C4-C5-O6-H16 52°; C4-C5-C7-C8 110°	0.00
2	C1-C2-C3-C4 -178°; C3-C4-C5-O6 -137°; C4-C5-O6-H16 -173°; C4-C5-C7-C8 103°	0.01
3	C1-C2-C3-C4 180°; C3-C4-C5-O6 -157°; C4-C5-O6-H16 -178°; C4-C5-C7-C8 -128°	0.25
4	C1-C2-C3-C4 180°; C3-C4-C5-O6 -119°; C4-C5-O6-H16 48°; C4-C5-C7-C8 -108°	0.78
5	C1-C2-C3-C4 178°; C3-C4-C5-O6 18°; C4-C5-O6-H16 -180°; C4-C5-C7-C8 -117°	1.24